Bond dissociation enthalpy by substituent, calculated (isolated molecules, 298.15 K, from a machine-learned potential, ±0.6 kcal/mol):

| substituent | molecule | product | bond dissociation enthalpy (kcal/mol) |
| --- | --- | --- | --- |
| vinyl | C=CC1CCN(NC(C)=O)C(=O)C1 | C=C[C]1CCN(NC(C)=O)C(=O)C1 + [H] | 84.2 |
| ethynyl | C#CC1CCN(NC(C)=O)C(=O)C1 | C#C[C]1CCN(NC(C)=O)C(=O)C1 + [H] | 87.6 |
| formyl | CC(=O)NN1CCC(C=O)CC1=O | CC(=O)NN1CC[C](C=O)CC1=O + [H] | 87.7 |
| phenyl | CC(=O)NN1CCC(c2ccccc2)CC1=O | CC(=O)NN1CC[C](c2ccccc2)CC1=O + [H] | 87.8 |
| acetyl | CC(=O)NN1CCC(C(C)=O)CC1=O | CC(=O)NN1CC[C](C(C)=O)CC1=O + [H] | 89.5 |
| cyano | CC(=O)NN1CCC(C#N)CC1=O | CC(=O)NN1CC[C](C#N)CC1=O + [H] | 91.1 |
| carboxy | CC(=O)NN1CCC(C(=O)O)CC1=O | CC(=O)NN1CC[C](C(=O)O)CC1=O + [H] | 91.4 |
| dimethylamino | CC(=O)NN1CCC(N(C)C)CC1=O | CC(=O)NN1CC[C](N(C)C)CC1=O + [H] | 91.6 |
| amino | CC(=O)NN1CCC(N)CC1=O | CC(=O)NN1CC[C](N)CC1=O + [H] | 92.0 |
| methoxycarbonyl | COC(=O)C1CCN(NC(C)=O)C(=O)C1 | COC(=O)[C]1CCN(NC(C)=O)C(=O)C1 + [H] | 92.0 |
| methylthio | CSC1CCN(NC(C)=O)C(=O)C1 | CS[C]1CCN(NC(C)=O)C(=O)C1 + [H] | 92.7 |
| mercapto | CC(=O)NN1CCC(S)CC1=O | CC(=O)NN1CC[C](S)CC1=O + [H] | 93.4 |
| carbamoyl | CC(=O)NN1CCC(C(N)=O)CC1=O | CC(=O)NN1CC[C](C(N)=O)CC1=O + [H] | 94.6 |
| nitro | CC(=O)NN1CCC([N+](=O)[O-])CC1=O | CC(=O)NN1CC[C]([N+](=O)[O-])CC1=O + [H] | 94.7 |
| methoxy | COC1CCN(NC(C)=O)C(=O)C1 | CO[C]1CCN(NC(C)=O)C(=O)C1 + [H] | 95.8 |
| cyclopropyl | CC(=O)NN1CCC(C2CC2)CC1=O | CC(=O)NN1CC[C](C2CC2)CC1=O + [H] | 96.5 |
| hydroxy | CC(=O)NN1CCC(O)CC1=O | CC(=O)NN1CC[C](O)CC1=O + [H] | 96.9 |
| chloro | CC(=O)NN1CCC(Cl)CC1=O | CC(=O)NN1CC[C](Cl)CC1=O + [H] | 97.1 |
| isopropyl | CC(=O)NN1CCC(C(C)C)CC1=O | CC(=O)NN1CC[C](C(C)C)CC1=O + [H] | 97.3 |
| methylsulfonyl | CC(=O)NN1CCC(S(C)(=O)=O)CC1=O | CC(=O)NN1CC[C](S(C)(=O)=O)CC1=O + [H] | 97.4 |
| tert-butyl | CC(=O)NN1CCC(C(C)(C)C)CC1=O | CC(=O)NN1CC[C](C(C)(C)C)CC1=O + [H] | 97.4 |
| methyl | CC(=O)NN1CCC(C)CC1=O | C[C]1CCN(NC(C)=O)C(=O)C1 + [H] | 97.5 |
| ethyl | CCC1CCN(NC(C)=O)C(=O)C1 | CC[C]1CCN(NC(C)=O)C(=O)C1 + [H] | 97.6 |
| benzyl | CC(=O)NN1CCC(Cc2ccccc2)CC1=O | CC(=O)NN1CC[C](Cc2ccccc2)CC1=O + [H] | 97.7 |
| bromo | CC(=O)NN1CCC(Br)CC1=O | CC(=O)NN1CC[C](Br)CC1=O + [H] | 97.9 |
| acetamido | CC(=O)NC1CCN(NC(C)=O)C(=O)C1 | CC(=O)N[C]1CCN(NC(C)=O)C(=O)C1 + [H] | 98.6 |
| fluoro | CC(=O)NN1CCC(F)CC1=O | CC(=O)NN1CC[C](F)CC1=O + [H] | 99.5 |
| H | CC(=O)NN1CCCCC1=O | CC(=O)NN1CC[CH]CC1=O + [H] | 99.6 |
| hydroxymethyl | CC(=O)NN1CCC(CO)CC1=O | CC(=O)NN1CC[C](CO)CC1=O + [H] | 99.7 |
| acetoxy | CC(=O)NN1CCC(OC(C)=O)CC1=O | CC(=O)NN1CC[C](OC(C)=O)CC1=O + [H] | 99.9 |
| trifluoromethyl | CC(=O)NN1CCC(C(F)(F)F)CC1=O | CC(=O)NN1CC[C](C(F)(F)F)CC1=O + [H] | 100.4 |